**Conformers of C[Si](C)(CC(=O)O)[C@]1(C#N)[C@H](F)SC[C@H](NOCO)[C@H]1F (calculated, isolated molecules, atoms numbered as in the SMILES, hydrogens last, ±0.004 eV)**

conformer: shape | energy above the lowest (eV)
- 1: C1-Si2-C4-C5 -170°; Si2-C4-C5-O6 -106°; C4-C5-O7-H30 -178°; C1-Si2-C8-C9 86°; C14-C15-N16-O17 -63°; Si2 on C8 equatorial; C9 on C8 axial; F12 on C11 axial; N16 on C15 equatorial; F21 on C20 equatorial; hydrogen bond N16-H···O19 2.26 Å; hydrogen bond O19-H···O6 1.97 Å | 0.000
- 2: C1-Si2-C4-C5 51°; Si2-C4-C5-O6 -73°; C4-C5-O7-H30 -176°; C1-Si2-C8-C9 87°; C14-C15-N16-O17 -70°; Si2 on C8 equatorial; C9 on C8 axial; F12 on C11 axial; N16 on C15 equatorial; F21 on C20 equatorial | 0.091
- 3: C1-Si2-C4-C5 -53°; Si2-C4-C5-O6 -77°; C4-C5-O7-H30 -177°; C1-Si2-C8-C9 -35°; C14-C15-N16-O17 -69°; Si2 on C8 equatorial; C9 on C8 axial; F12 on C11 axial; N16 on C15 equatorial; F21 on C20 equatorial | 0.127
- 4: C1-Si2-C4-C5 63°; Si2-C4-C5-O6 81°; C4-C5-O7-H30 179°; C1-Si2-C8-C9 81°; C14-C15-N16-O17 62°; Si2 on C8 equatorial; C9 on C8 axial; F12 on C11 axial; N16 on C15 equatorial; F21 on C20 equatorial | 0.205
- 5: C1-Si2-C4-C5 -53°; Si2-C4-C5-O6 -102°; C4-C5-O7-H30 -178°; C1-Si2-C8-C9 -40°; C14-C15-N16-O17 57°; Si2 on C8 equatorial; C9 on C8 axial; F12 on C11 axial; N16 on C15 equatorial; F21 on C20 equatorial | 0.323